**Computed electron affinities of radicals (isolated molecules, 298.15 K, from a machine-learned potential, ±0.018 eV)**

radical	anion	electron affinity (eV)
COC(=N)C[NH]	COC(=N)C[NH-]	1.239